## Bond strengths, computed (gas phase, 298.15 K, some bonds left out, ±2 kJ/mol)

### O=Cc1ccnc(C(=O)O)c1

bond,radicals formed,bond dissociation enthalpy (kJ/mol)
C-C,[CH]=O + O=C(O)c1c[c]ccn1,403.2
C-C,O=Cc1c[c]ncc1 + O=[C]O,427.3
C-O,O=[C]c1cc(C=O)ccn1 + [OH],472.2
C-H,O=[C]c1ccnc(C(=O)O)c1 + [H],385.8
C-H,O=Cc1[c]cnc(C(=O)O)c1 + [H],484.0
C-H,O=Cc1c[c]nc(C(=O)O)c1 + [H],459.5
O-H,[O]C(=O)c1cc(C=O)ccn1 + [H],472.8
C-H,O=Cc1[c]c(C(=O)O)ncc1 + [H],487.3

### C=CC1CC(CN)C(=O)O1

bond,radicals formed,bond dissociation enthalpy (kJ/mol)
C-C,[CH]=C + NCC1C[CH]OC1=O,416.4
C-C,C=CC1C[CH]C(=O)O1 + [CH2]N,333.2
C-N,[CH2]C1CC(C=C)OC1=O + [NH2],367.6
C-H,[CH]=CC1CC(CN)C(=O)O1 + [H],466.9
C-H,C=[C]C1CC(CN)C(=O)O1 + [H],457.6
C-H,C=C[C]1CC(CN)C(=O)O1 + [H],349.4
C-H,C=CC1[CH]C(CN)C(=O)O1 + [H],418.5
C-H,C=CC1C[C](CN)C(=O)O1 + [H],393.2
C-H,C=CC1CC([CH]N)C(=O)O1 + [H],388.3
N-H,C=CC1CC(C[NH])C(=O)O1 + [H],422.6

### CCCC(=O)Oc1ccccc1

bond,radicals formed,bond dissociation enthalpy (kJ/mol)
C-C,[CH3] + [CH2]CC(=O)Oc1ccccc1,375.8
C-C,[CH2]C + [CH2]C(=O)Oc1ccccc1,358.7
C-O,CCC[C]=O + [O]c1ccccc1,319.4
C-O,CCCC([O])=O + [c]1ccccc1,419.2
C-H,[CH2]CCC(=O)Oc1ccccc1 + [H],426.1
C-H,C[CH]CC(=O)Oc1ccccc1 + [H],416.5
C-H,CC[CH]C(=O)Oc1ccccc1 + [H],393.7
C-H,CCCC(=O)Oc1[c]cccc1 + [H],479.7
C-H,CCCC(=O)Oc1c[c]ccc1 + [H],472.4
C-H,CCCC(=O)Oc1cc[c]cc1 + [H],474.2

### Cc1cccc(C=CCCl)c1

bond,radicals formed,bond dissociation enthalpy (kJ/mol)
C-C,[CH3] + ClCC=Cc1c[c]ccc1,432.7
C-C,Cc1c[c]ccc1 + [CH]=CCCl,490.3
C-C,[CH]=Cc1cccc(C)c1 + [CH2]Cl,416.3
C-Cl,[CH2]C=Cc1cccc(C)c1 + [Cl],272.9
C-H,[CH2]c1cccc(C=CCCl)c1 + [H],375.0
C-H,Cc1[c]ccc(C=CCCl)c1 + [H],472.2
C-H,Cc1c[c]cc(C=CCCl)c1 + [H],471.0
C-H,Cc1cc[c]c(C=CCCl)c1 + [H],470.7
C-H,Cc1cccc([C]=CCCl)c1 + [H],436.2
C-H,Cc1cccc(C=[C]CCl)c1 + [H],453.5
C-H,Cc1cccc(C=C[CH]Cl)c1 + [H],334.4
C-H,Cc1[c]c(C=CCCl)ccc1 + [H],468.9

### CC(=O)OCC(=O)OCc1ccncc1

bond,radicals formed,bond dissociation enthalpy (kJ/mol)
C-C,[CH3] + O=[C]OCC(=O)OCc1ccncc1,403.8
C-O,C[C]=O + [O]CC(=O)OCc1ccncc1,426.3
C-O,CC([O])=O + [CH2]C(=O)OCc1ccncc1,347.1
C-C,[CH2]OC(C)=O + O=[C]OCc1ccncc1,382.0
C-O,CC(=O)OC[C]=O + [O]Cc1ccncc1,417.7
C-O,CC(=O)OCC([O])=O + [CH2]c1ccncc1,329.1
C-C,[CH2]OC(=O)COC(C)=O + [c]1ccncc1,424.2
C-H,[CH2]C(=O)OCC(=O)OCc1ccncc1 + [H],413.5
C-H,CC(=O)O[CH]C(=O)OCc1ccncc1 + [H],389.5
C-H,CC(=O)OCC(=O)O[CH]c1ccncc1 + [H],362.9
C-H,CC(=O)OCC(=O)OCc1[c]cncc1 + [H],474.4
C-H,CC(=O)OCC(=O)OCc1c[c]ncc1 + [H],449.6